## Vibrations of CC(C)[C@@H]1C[C@H](Br)OC1=O, C7H11BrO2, calculated (gas phase, harmonic)

Harmonic vibrations (cm^-1): 16, 69, 80, 184, 226, 230, 254, 292, 328, 361, 371, 430, 525, 596, 684, 691, 780, 817, 865, 921, 938, 974, 984, 988, 1058, 1108, 1127, 1146, 1169, 1198, 1231, 1243, 1290, 1301, 1343, 1359, 1371, 1389, 1410, 1429, 1487, 1495, 1502, 1513, 1522, 1861, 3031, 3033, 3049, 3062, 3079, 3104, 3111, 3122, 3144, 3166, 3168
Zero-point energy: 4.725 eV
Entropy at 298.15 K (vibrations below 60 cm^-1 counted as 60): 428.0 J/(mol K)
Rotational constants (GHz): 1.321, 0.687, 0.554